**Reaction thermochemistry, computed (isolated molecules, 298.15 K, ±0.6 kcal/mol)**

reaction,heat of reaction (kcal/mol),Gibbs energy of reaction (kcal/mol),log10 K
CNCC1CN1C(=O)O + CO = CNCC1CN1C(=O)OC + O,-4.9,-3.9,2.9
CNCSc1ncon1 + ClCl = CNC(Cl)Sc1ncon1 + Cl,-28.0,-27.6,20.2
CNCc1ccno1 + ClCl = CNC(Cl)c1ccno1 + Cl,-31.9,-31.1,22.8
CNCc1cnco1 + O[N+](=O)[O-] = CNCc1cnc([N+](=O)[O-])o1 + O,-19.9,-18.6,13.6